Geometry, computed (gas phase, Å, at the energy minimum):

19
C3H10N2O2S2
O 1.174 0.957 -2.088
H 1.663 1.944 0.406
H -1.598 0.295 2.421
S 0.166 0.994 -1.077
H -0.294 -0.661 2.311
C 0.042 1.258 1.666
C 0.999 1.085 0.497
H 0.631 1.496 2.556
H 0.812 -1.885 -0.412
H -1.230 -0.511 -0.318
H -1.382 -2.668 -2.685
H 1.616 0.190 0.591
C 0.210 -1.643 -1.293
O -0.844 2.001 -1.065
N -0.606 -0.449 -1.119
S -0.826 -3.098 -1.547
H -0.603 2.108 1.457
N -0.804 0.073 1.837
H 0.873 -1.485 -2.136

Structure: NCCS(=O)(=O)NCS

15
C2H7BrN2O2S
O -0.185 -2.382 -1.181
N 0.051 1.380 1.923
H 0.762 -0.412 -2.924
S -0.415 -0.987 -0.984
Br 0.964 1.702 -1.631
C 0.921 -0.206 -1.870
H -1.500 0.878 0.645
H 0.236 -1.462 1.069
N -0.145 -0.672 0.574
H 1.859 -0.622 -1.521
O -1.621 -0.349 -1.390
H 0.616 1.829 1.216
H 0.669 0.973 2.610
H -1.398 -0.068 2.126
C -0.814 0.398 1.336

Structure: NCNS(=O)(=O)CBr

19
C3H9N3O3S
H 1.747 0.162 0.532
N -0.015 0.824 1.358
N 0.353 -1.763 -1.482
H 0.521 -2.309 -0.654
O 0.258 -1.619 1.408
C -0.533 -0.744 -1.428
N 1.277 1.933 -0.447
H -0.609 1.586 1.646
H -2.239 0.005 -0.389
H -2.022 -1.757 -0.223
H 0.969 2.875 -0.261
H 1.072 -1.706 -2.182
C -1.514 -0.794 -0.271
H 1.891 1.627 1.491
C 1.288 1.126 0.737
O -0.580 0.154 -2.251
H 0.708 1.542 -1.186
O -1.820 -0.539 2.271
S -0.751 -0.605 1.332

Structure: NCNS(=O)(=O)CC(N)=O

15
C2H7FN2O2S
H -1.150 0.351 2.720
H -1.808 -0.608 1.561
H 1.041 -0.403 2.153
O -1.419 -0.491 -0.871
N 0.402 0.562 0.450
O -0.695 1.854 -1.350
N -1.025 -0.499 2.190
H 0.503 1.508 0.787
S -0.408 0.513 -0.952
F 1.298 -1.281 -1.724
H 1.618 0.664 -2.156
C 0.209 -0.500 1.459
C 0.813 -0.065 -2.121
H 0.311 -0.160 -3.082
H 0.310 -1.445 0.936

Structure: NCNS(=O)(=O)CF

17
C2H7N3O4S
C 1.589 0.758 0.642
H -1.569 -2.060 -0.256
H 2.239 -0.055 0.950
H 0.609 1.178 -1.176
O -1.815 1.068 -0.821
H 2.194 1.657 0.516
O 0.142 -1.061 -2.375
N 0.524 0.893 1.627
O -3.198 -0.569 -1.166
N -2.144 -0.112 -0.770
H 0.912 0.894 2.560
O 1.185 -1.986 -0.298
C -1.176 -1.055 -0.151
H 0.024 1.765 1.503
H -1.019 -0.748 0.880
S 0.414 -1.004 -0.981
N 1.088 0.437 -0.684

Structure: NCNS(=O)(=O)C[N+](=O)[O-]

18
C3H8N2O4S
O 0.827 -0.078 2.960
C -0.502 0.727 1.127
H -0.494 -2.248 -1.306
H -0.058 -0.102 -3.257
H -1.313 -0.109 -2.011
C -0.322 -0.479 -2.269
H 0.660 -2.233 -2.460
O 2.113 -0.256 -1.352
H -0.563 1.189 4.272
S 0.825 0.336 -1.162
O -0.887 1.311 3.370
H -0.375 1.769 0.830
C -0.093 0.589 2.569
H -1.563 0.485 1.048
N 0.315 -0.162 0.320
N -0.271 -1.910 -2.233
O 0.621 1.747 -1.291
H 1.078 -0.576 0.844

Structure: NCS(=O)(=O)NCC(=O)O